Calculated geometry (isolated molecules, Å, at the energy minimum)

24
C7H10N4OS2
C 1.06 0.31 -0.15
N 2.76 -1.12 0.76
C -0.22 3.63 0.31
H 0.50 3.48 -1.57
H -1.36 -5.46 0.29
C -0.89 -4.48 0.28
H -1.91 1.55 0.59
H 1.78 1.12 -0.06
H 0.02 3.16 1.27
H -1.41 -3.80 0.94
H -2.69 2.11 -0.90
N 0.72 -2.12 0.28
H -0.67 1.73 -2.12
O -1.62 3.54 0.08
S 3.00 -2.69 1.19
H -0.86 -4.08 -0.72
C -0.50 1.79 -1.04
C -1.80 2.19 -0.29
N 0.42 2.89 -0.75
H 0.07 4.68 0.32
S 0.79 -4.75 0.88
N -0.10 0.46 -0.62
C 1.39 -3.13 0.73
C 1.52 -1.01 0.31
SMILES: CSc1nc(/C=N/[C@H]2COCN2)ns1

30
C9H10N6O4S
H 1.25 -2.42 0.78
C -0.35 -0.17 0.26
H 0.78 -1.53 -2.54
H 1.83 -2.75 -3.14
H 3.12 2.31 -2.19
H -0.96 -3.20 -0.93
C -0.87 3.88 1.61
N 1.13 -1.94 -0.11
O -1.78 4.30 2.29
O -1.23 -3.08 1.06
H 1.46 2.88 -1.94
C 0.51 0.92 -0.02
C 1.73 -2.67 -1.15
H -2.15 -1.98 -0.43
N -3.20 0.13 2.33
N 0.31 2.15 0.43
C -1.43 0.17 1.08
H -0.06 4.53 1.24
H 2.62 2.92 -0.60
N 1.23 -2.42 -2.39
O 2.61 -3.46 -0.90
C -1.20 -2.45 -0.19
C -1.63 1.46 1.54
C 2.30 2.38 -1.48
O -2.73 1.48 2.31
S 1.90 0.67 -1.08
N -2.46 -0.59 1.63
H -1.82 -2.56 1.63
C -0.74 2.47 1.20
N -0.16 -1.43 -0.30
SMILES: CSc1nc(C=O)c2onnc2c1N(CO)NC(N)=O

38
C13H14N6O3S2
C 0.81 3.44 0.83
H 1.25 2.55 -1.95
N -2.16 -2.97 2.77
C 2.53 1.84 -0.35
C -2.62 1.90 0.14
N 1.23 -0.70 -2.01
C -1.02 -4.10 1.31
S -1.93 -2.92 -1.11
N -2.48 -2.55 1.55
C 1.19 1.56 1.84
C -1.29 -0.19 -1.01
H 2.52 1.42 -2.47
O -1.30 -4.02 -1.76
C 3.36 0.63 0.04
N -1.27 -3.92 2.63
S -2.88 0.20 -0.41
H 3.22 2.68 -0.52
H 0.80 4.28 0.16
C 0.80 0.51 -1.63
H -3.58 2.21 0.54
C 1.58 2.24 0.73
H 0.68 -2.69 -2.15
H -1.86 1.95 0.90
C 0.36 -1.69 -1.86
H -3.14 -1.79 1.42
H -2.35 2.53 -0.71
O 0.28 2.26 2.54
O -3.29 -2.55 -1.37
N -0.41 0.80 -1.16
C -0.91 -1.51 -1.34
H 3.94 0.83 0.93
H 4.04 0.35 -0.76
H 1.46 0.61 2.25
N 0.04 3.46 1.88
H -0.33 -4.84 0.95
H 2.72 -0.24 0.24
C -1.79 -3.22 0.60
C 1.79 1.64 -1.69
SMILES: CSc1nc(C[C@H](C)c2cnoc2)ncc1S(=O)(=O)c1cnn[nH]1